# Geometry, computed (gas phase, Å, at the energy minimum)

## NC(=O)[C@H](Sc1cccc2nnccc12)c1cccc(NO)c1, C16H14N4O2S

37
C16H14N4O2S
H 2.8910 -1.2046 1.7682
H 1.5442 -3.1765 2.4194
C 0.6846 -1.7012 -1.4410
C -0.9677 -1.0457 1.6412
C 1.8101 -1.1568 1.7435
H -2.0059 2.7141 -2.5441
C 0.0402 -0.4832 -1.7015
H 3.0191 1.0637 1.2045
N -1.3954 -2.8660 -1.7962
C -0.0972 1.9223 -1.9181
H 1.7229 4.5024 0.7590
C -2.0654 0.5946 -2.3596
H -2.7366 -1.8576 1.1695
C -0.0695 -2.8435 -1.4997
C -1.3263 -0.5737 -2.0520
C -0.3314 -2.2229 2.0407
C -0.2181 0.0754 1.3103
C 1.0525 -2.2682 2.1007
H -3.3942 0.5537 1.5569
H 0.3598 2.8988 -1.8444
C 0.6423 0.8089 -1.6009
H -3.1078 0.4792 -2.6179
H -0.7228 0.9790 1.0097
H 0.3560 -3.8139 -1.2903
H -0.9225 -3.0891 2.3076
C -1.4537 1.8155 -2.3093
N -2.3826 -1.0320 1.6377
C 2.0041 1.1475 0.8061
C 1.5130 2.5402 1.2256
N -2.0085 -1.7547 -2.0823
H 1.7303 -1.7302 -1.1741
H 2.4576 3.4085 -0.3850
O -2.9000 0.0639 0.8951
N 1.9647 3.5721 0.4730
S 2.3035 0.9699 -1.0095
C 1.1754 0.0133 1.3375
O 0.8344 2.6967 2.2197

Rotational constants (GHz): 0.347, 0.262, 0.223

## CS[C@H](NC=O)[C@H]1[C@@H](S(C)(=O)=O)CC[C@@H]1S(=O)(=O)c1ccncn1, C13H19N3O5S3

43
C13H19N3O5S3
S 3.4798 -0.0723 0.7592
H -1.6782 -1.2302 -1.3657
C 0.1357 -0.9630 -2.5176
H 0.5298 -0.1940 -3.1830
N 1.1139 -0.8323 1.8260
C 1.2044 -1.2390 -1.4494
H -0.9055 0.0737 0.4002
C -3.7933 2.7905 1.6585
N -3.2873 2.1552 -0.9435
C -1.0673 -0.4159 -1.7428
H -0.0873 -1.2719 3.4132
O -0.5890 2.4586 -2.0983
H 1.4515 -1.7833 1.8224
C 1.6792 0.0826 0.8595
H 2.2208 -3.8370 -2.3711
H 1.1409 -4.9577 -1.5035
H 1.4566 1.0872 1.2175
O 1.9849 -3.0563 0.2996
H 3.4252 0.2974 3.1359
H 1.5815 0.7868 -1.1149
C -2.4699 2.6544 1.2543
C 3.8903 0.7913 2.2856
H -4.0389 3.0327 2.6837
S -0.6342 2.1087 -0.7114
N -4.8190 2.6298 0.8213
C -2.2933 2.3430 -0.0826
O -0.3509 0.6392 2.7731
H -0.1159 -1.8289 -3.1257
O 0.2506 2.7538 0.2166
C 0.1735 -0.4610 2.7207
H 2.2156 -1.3119 -1.8528
H -1.6322 2.7580 1.9267
H 4.9708 0.7443 2.3952
C -0.4451 0.3338 -0.5523
C -4.5100 2.3161 -0.4370
H 3.5746 1.8303 2.2348
O -0.4291 -2.9419 -0.2425
H -1.6830 0.2334 -2.3597
H -5.3362 2.1756 -1.1200
S 0.9394 -2.8304 -0.6636
C 1.2189 -3.9813 -1.9765
C 1.0655 0.0078 -0.5435
H 0.4622 -3.8760 -2.7463

Rotational constants (GHz): 0.305, 0.149, 0.129

## CN(C)[C@H]1N[C@H]1[C@H]1CO1, C6H12N2O

21
C6H12N2O
N 1.1658 -0.0594 -0.1393
H 3.1934 -0.4736 0.0987
C 1.3532 1.3592 -0.3852
H 0.0484 -0.3825 -1.9389
H 1.5566 1.5794 -1.4445
H -2.8798 1.5178 0.7175
O -2.7634 -0.3283 1.7628
C 0.0285 -0.5359 -0.8564
H 2.1762 -1.8712 -0.2833
C -1.2985 -0.5539 -0.2029
H -0.6385 -0.3303 1.8572
C -2.3482 1.0171 1.5181
H 2.1943 1.7193 0.2042
C 2.3510 -0.8197 -0.4975
H 0.4592 1.9043 -0.0859
H -2.1603 1.6080 2.4051
N -0.5217 -1.7969 -0.3805
H 2.6119 -0.7093 -1.5614
H -2.1698 -0.4089 -0.8305
C -1.4659 -0.1035 1.1992
H -0.8923 -2.3314 -1.1566

Rotational constants (GHz): 3.122, 1.028, 0.870

## CS[C@H]1CC[C@H]1C(C)C, C8H16S

25
C8H16S
H 1.6648 1.5804 -1.5016
H -3.3854 1.1191 -1.2235
H -0.2547 0.5971 -2.7679
H -1.2032 -1.0771 -1.2092
C -0.8278 -0.1422 -0.7934
H -3.7113 -0.5720 -0.7713
C 0.7597 1.3121 -0.9620
H 1.2060 -0.8072 -1.0201
H 1.0629 -1.9847 2.5080
C 2.5600 -0.0355 1.2457
H -0.2681 -2.0379 1.3513
H 2.8686 -0.1774 2.2812
C 0.7897 -1.8040 1.4681
H 2.7758 0.9958 0.9666
H 0.5021 0.3040 1.7128
H 1.3650 -2.4935 0.8464
H -4.2421 0.7520 0.2810
H -1.2494 1.7864 -1.8981
S -1.9256 0.3692 0.5455
H 3.1723 -0.6894 0.6211
C 0.6676 -0.1107 -0.3685
C -0.5064 0.9997 -1.7867
H 0.5564 2.0616 -0.1978
C 1.0823 -0.3636 1.0675
C -3.4591 0.4177 -0.3951

Rotational constants (GHz): 2.156, 0.940, 0.748

## CS[C@H]1CC[C@@H]1C(C)C, C8H16S

25
C8H16S
H -1.5188 -0.1951 0.1023
C 0.1920 0.6338 1.9646
H -0.9411 -1.3045 2.2465
C 0.3539 0.8500 0.4435
H -0.6761 1.1779 2.3340
C -0.0369 -1.3810 -0.9111
C -0.1457 -0.8431 1.6665
H 0.1309 -1.3889 -3.0720
H -0.6906 -3.1629 0.1499
H -1.8809 -2.5030 -0.9740
H 1.8938 3.2985 0.0667
H 0.3311 0.2106 -2.3460
C -0.2155 -0.7291 -2.2764
H 0.7412 -1.4763 1.7108
H 1.0520 0.8429 2.5968
H 1.0270 -1.6021 -0.7673
C -0.4576 -0.4449 0.2044
H 0.8305 3.5187 1.4787
H 1.3921 0.7070 0.1326
H 0.6033 4.5118 0.0309
S -0.2912 2.3470 -0.3054
C 0.8798 3.5244 0.3917
H -0.4878 -3.3921 -1.5877
H -1.2701 -0.5116 -2.4567
C -0.8155 -2.6879 -0.8234

Rotational constants (GHz): 2.225, 0.865, 0.671